**Conformers (computed, gas phase, atoms numbered as in the SMILES, hydrogens last, from a machine-learned potential, ±0.1 kcal/mol)**

O=C[C@@]1(NS(=O)(=O)C2CCCCCC2)COCC[C@H]2CCCC[C@@H]21:

conformer,shape,relative energy (kcal/mol)
1,O1-C2-C3-N4 -164°; C2-C3-N4-S5 57°; C3-N4-S5-O6 -132°; N4-S5-C8-C9 -174°; C18 on C19 equatorial; C3 on C24 equatorial,0.00
2,O1-C2-C3-N4 12°; C2-C3-N4-S5 69°; C3-N4-S5-O6 -136°; N4-S5-C8-C9 -176°; C18 on C19 equatorial; C3 on C24 equatorial,0.27
3,O1-C2-C3-N4 13°; C2-C3-N4-S5 177°; C3-N4-S5-O6 146°; N4-S5-C8-C9 175°,2.59
4,O1-C2-C3-N4 -168°; C2-C3-N4-S5 59°; C3-N4-S5-O6 -20°; N4-S5-C8-C9 59°,3.25
5,O1-C2-C3-N4 11°; C2-C3-N4-S5 58°; C3-N4-S5-O6 5°; N4-S5-C8-C9 -180°,4.08

O=C[C@@]1(NS(=O)(=O)C2CCCCCC2)COCC[C@H]2CCCC[C@H]21:

conformer,shape,relative energy (kcal/mol)
1,O1-C2-C3-N4 -158°; C2-C3-N4-S5 53°; C3-N4-S5-O6 126°; N4-S5-C8-C9 171°; C18 on C19 equatorial; C3 on C24 axial,0.00
2,O1-C2-C3-N4 0°; C2-C3-N4-S5 -178°; C3-N4-S5-O6 39°; N4-S5-C8-C9 173°; C18 on C19 equatorial; C3 on C24 axial,0.13
3,O1-C2-C3-N4 57°; C2-C3-N4-S5 63°; C3-N4-S5-O6 -24°; N4-S5-C8-C9 67°; C18 on C19 axial; C3 on C24 equatorial,1.56
4,O1-C2-C3-N4 -83°; C2-C3-N4-S5 -53°; C3-N4-S5-O6 -171°; N4-S5-C8-C9 178°; C18 on C19 axial; C3 on C24 equatorial,2.20
5,O1-C2-C3-N4 -89°; C2-C3-N4-S5 -33°; C3-N4-S5-O6 -128°; N4-S5-C8-C9 173°; C18 on C19 equatorial; C3 on C24 axial,4.01

O=C[C@@]1(NS(=O)(=O)c2ccc(CCO)nc2)C[C@@H](F)SCN1:

conformer,shape,relative energy (kcal/mol)
1,O1-C2-C3-N4 116°; C2-C3-N4-S5 72°; C3-N4-S5-O6 -153°; N4-S5-C8-C9 68°; C10-C11-C12-C13 -159°; hydrogen bond O14-H···N15 2.09 Å,0.00
2,O1-C2-C3-N4 104°; C2-C3-N4-S5 170°; C3-N4-S5-O6 23°; N4-S5-C8-C9 127°; C10-C11-C12-C13 139°; C2 on C3 axial; N4 on C3 equatorial; F19 on C18 axial; hydrogen bond O14-H···N15 2.06 Å; hydrogen bond N22-H···O6 2.30 Å,0.19
3,O1-C2-C3-N4 -62°; C2-C3-N4-S5 -55°; C3-N4-S5-O6 21°; N4-S5-C8-C9 -82°; C10-C11-C12-C13 -144°; C2 on C3 axial; N4 on C3 equatorial; F19 on C18 axial; hydrogen bond O14-H···N15 2.05 Å,0.37
4,O1-C2-C3-N4 91°; C2-C3-N4-S5 50°; C3-N4-S5-O6 156°; N4-S5-C8-C9 -64°; C10-C11-C12-C13 -146°; C2 on C3 axial; N4 on C3 equatorial; F19 on C18 axial; hydrogen bond O14-H···N15 2.06 Å,1.82
5,O1-C2-C3-N4 22°; C2-C3-N4-S5 84°; C3-N4-S5-O6 -169°; N4-S5-C8-C9 -76°; C10-C11-C12-C13 -149°; C2 on C3 equatorial; N4 on C3 axial; F19 on C18 equatorial; hydrogen bond O14-H···N15 2.06 Å,2.88

O=C[C@@]1(NS(=O)(=O)c2ccc(CCO)nc2)C[C@H](F)SCN1:

conformer,shape,relative energy (kcal/mol)
1,O1-C2-C3-N4 151°; C2-C3-N4-S5 -61°; C3-N4-S5-O6 37°; N4-S5-C8-C9 94°; C10-C11-C12-C13 139°; C2 on C3 equatorial; N4 on C3 axial; F19 on C18 axial; hydrogen bond O14-H···N15 2.05 Å,0.00
2,O1-C2-C3-N4 -162°; C2-C3-N4-S5 58°; C3-N4-S5-O6 -147°; N4-S5-C8-C9 71°; C10-C11-C12-C13 -66°; C2 on C3 equatorial; N4 on C3 axial; F19 on C18 axial,5.92
3,O1-C2-C3-N4 -129°; C2-C3-N4-S5 38°; C3-N4-S5-O6 176°; N4-S5-C8-C9 -100°; C10-C11-C12-C13 -157°; hydrogen bond O14-H···N15 2.09 Å,6.76
4,O1-C2-C3-N4 126°; C2-C3-N4-S5 164°; C3-N4-S5-O6 154°; N4-S5-C8-C9 123°; C10-C11-C12-C13 -144°; hydrogen bond O14-H···N15 2.06 Å; hydrogen bond N22-H···O1 2.13 Å,8.47
5,O1-C2-C3-N4 71°; C2-C3-N4-S5 65°; C3-N4-S5-O6 -148°; N4-S5-C8-C9 70°; C10-C11-C12-C13 -138°; hydrogen bond O14-H···N15 2.05 Å,9.85

O=C[C@@]1(O)CCCCO1:

conformer,shape,relative energy (kcal/mol)
1,O1-C2-C3-O4 2°; C2-C3-O4-H11 -17°; C2 on C3 equatorial; O4 on C3 axial; hydrogen bond O4-H···O1 2.09 Å,0.00
2,O1-C2-C3-O4 -120°; C2-C3-O4-H11 -74°; C2 on C3 axial; O4 on C3 equatorial,3.29
3,O1-C2-C3-O4 128°; C2-C3-O4-H11 -68°; C2 on C3 equatorial; O4 on C3 axial,4.03
4,O1-C2-C3-O4 115°; C2-C3-O4-H11 -76°; C2 on C3 axial; O4 on C3 equatorial,4.32
5,O1-C2-C3-O4 11°; C2-C3-O4-H11 -24°; C2 on C3 axial; O4 on C3 equatorial; hydrogen bond O4-H···O1 2.08 Å,4.71

O=C[C@@]1(O)CCOC1:

conformer,shape,relative energy (kcal/mol)
1,O1-C2-C3-O4 -3°; C2-C3-O4-H10 5°; hydrogen bond O4-H···O1 2.04 Å,0.00
2,O1-C2-C3-O4 -145°; C2-C3-O4-H10 67°,3.94